**Deprotonation enthalpies of CS(=O)(=O)Cc1ccc(C#N)cc1 (computed, gas phase, 298.15 K, ±2 kJ/mol)**

ion formed	atom	deprotonation enthalpy (kJ/mol)
CS(=O)(=O)[CH-]c1ccc(C#N)cc1	C	1413
[CH2-]S(=O)(=O)Cc1ccc(C#N)cc1	C	1487